Computed bond strengths (isolated molecules, 298.15 K, some bonds left out, ±0.5 kcal/mol):

CN(C)N1CCC(S(C)(=O)=O)CC1

| bond | radicals formed | bond dissociation enthalpy (kcal/mol) |
| --- | --- | --- |
| N-N | C[N]C + CS(=O)(=O)C1CC[N]CC1 | 58.7 |
| C-N | methyl radical, [CH3] + C[N]N1CCC(S(C)(=O)=O)CC1 | 64.5 |
| C-S | CN(C)N1CCC([S](=O)=O)CC1 + methyl radical, [CH3] | 71.1 |
| C-S | CN(C)N1CC[CH]CC1 + C[S](=O)=O | 72.4 |
| C-H | CN(C)N1[CH]CC(S(C)(=O)=O)CC1 + hydrogen atom, [H] | 92.6 |
| C-H | [CH2]N(C)N1CCC(S(C)(=O)=O)CC1 + hydrogen atom, [H] | 92.8 |
| C-H | CN(C)N1CC[C](S(C)(=O)=O)CC1 + hydrogen atom, [H] | 97.4 |
| C-H | CN(C)N1C[CH]C(S(C)(=O)=O)CC1 + hydrogen atom, [H] | 100.6 |
| C-H | [CH2]S(=O)(=O)C1CCN(N(C)C)CC1 + hydrogen atom, [H] | 104.4 |

CN(C)N1CCC(S)CC1

| bond | radicals formed | bond dissociation enthalpy (kcal/mol) |
| --- | --- | --- |
| N-N | C[N]C + SC1CC[N]CC1 | 58.0 |
| C-N | methyl radical, [CH3] + C[N]N1CCC(S)CC1 | 64.0 |
| C-S | CN(C)N1CC[CH]CC1 + sulfanyl radical, [SH] | 75.2 |
| S-H | CN(C)N1CCC([S])CC1 + hydrogen atom, [H] | 87.7 |
| C-H | CN(C)N1[CH]CC(S)CC1 + hydrogen atom, [H] | 92.2 |
| C-H | [CH2]N(C)N1CCC(S)CC1 + hydrogen atom, [H] | 92.9 |
| C-H | CN(C)N1CC[C](S)CC1 + hydrogen atom, [H] | 93.5 |
| C-H | CN(C)N1C[CH]C(S)CC1 + hydrogen atom, [H] | 100.8 |

CN(C)N1CCC([N+](=O)[O-])CC1

| bond | radicals formed | bond dissociation enthalpy (kcal/mol) |
| --- | --- | --- |
| N-N | C[N]C + O=[N+]([O-])C1CC[N]CC1 | 58.6 |
| C-N | CN(C)N1CC[CH]CC1 + O=[N+][O-] | 62.7 |
| C-N | methyl radical, [CH3] + C[N]N1CCC([N+](=O)[O-])CC1 | 64.6 |
| C-H | CN(C)N1[CH]CC([N+](=O)[O-])CC1 + hydrogen atom, [H] | 92.1 |
| C-H | [CH2]N(C)N1CCC([N+](=O)[O-])CC1 + hydrogen atom, [H] | 93.0 |
| C-H | CN(C)N1C[CH]C([N+](=O)[O-])CC1 + hydrogen atom, [H] | 100.4 |

CN(C)N1CCC(c2ccccc2)CC1

| bond | radicals formed | bond dissociation enthalpy (kcal/mol) |
| --- | --- | --- |
| N-N | C[N]C + c1ccc(C2CC[N]CC2)cc1 | 57.9 |
| C-N | methyl radical, [CH3] + C[N]N1CCC(c2ccccc2)CC1 | 63.8 |
| C-H | CN(C)N1CC[C](c2ccccc2)CC1 + hydrogen atom, [H] | 88.6 |
| C-H | CN(C)N1[CH]CC(c2ccccc2)CC1 + hydrogen atom, [H] | 92.2 |
| C-H | [CH2]N(C)N1CCC(c2ccccc2)CC1 + hydrogen atom, [H] | 92.5 |
| C-H | CN(C)N1C[CH]C(c2ccccc2)CC1 + hydrogen atom, [H] | 100.5 |
| C-C | CN(C)N1CC[CH]CC1 + phenyl radical, [c]1ccccc1 | 102.3 |
| C-H | CN(C)N1CCC(c2[c]cccc2)CC1 + hydrogen atom, [H] | 112.0 |
| C-H | CN(C)N1CCC(c2c[c]ccc2)CC1 + hydrogen atom, [H] | 112.4 |
| C-H | CN(C)N1CCC(c2cc[c]cc2)CC1 + hydrogen atom, [H] | 112.8 |

CN1CCC(C#N)CC1

| bond | radicals formed | bond dissociation enthalpy (kcal/mol) |
| --- | --- | --- |
| C-N | methyl radical, [CH3] + N#CC1CC[N]CC1 | 81.2 |
| C-H | CN1CC[C](C#N)CC1 + hydrogen atom, [H] | 90.7 |
| C-H | CN1[CH]CC(C#N)CC1 + hydrogen atom, [H] | 92.0 |
| C-H | [CH2]N1CCC(C#N)CC1 + hydrogen atom, [H] | 93.2 |
| C-H | CN1C[CH]C(C#N)CC1 + hydrogen atom, [H] | 101.8 |
| C-C | CN1CC[CH]CC1 + [C]#N | 120.4 |

CN1CCC(C(F)(F)F)CC1

| bond | radicals formed | bond dissociation enthalpy (kcal/mol) |
| --- | --- | --- |
| C-N | methyl radical, [CH3] + FC(F)(F)C1CC[N]CC1 | 81.5 |
| C-H | CN1[CH]CC(C(F)(F)F)CC1 + hydrogen atom, [H] | 92.2 |
| C-H | [CH2]N1CCC(C(F)(F)F)CC1 + hydrogen atom, [H] | 93.1 |
| C-H | CN1CC[C](C(F)(F)F)CC1 + hydrogen atom, [H] | 99.8 |
| C-C | CN1CC[CH]CC1 + F[C](F)F | 101.2 |
| C-H | CN1C[CH]C(C(F)(F)F)CC1 + hydrogen atom, [H] | 101.4 |
| C-F | CN1CCC([C](F)F)CC1 + fluorine atom, [F] | 127.8 |